## Electron affinities of radicals, computed (isolated molecules, 298.15 K, ±0.5 kcal/mol)

| radical | anion | electron affinity (kcal/mol) |
| --- | --- | --- |
| CCC1CCCC(C(=O)OC)[N]1 | CCC1CCCC(C(=O)OC)[N-]1 | 29.4 |
| [CH2]C(=O)c1cc[nH]c1 | [CH2-]C(=O)c1cc[nH]c1 | 39.4 |
| [N-]=[N+]=N[CH]C(=O)NCc1ccccc1 | [N-]=[N+]=N[CH-]C(=O)NCc1ccccc1 | 41.3 |
| O=C[CH]C=C[N+](=O)[O-] | O=C[CH-]C=C[N+](=O)[O-] | 71.0 |
| [N-]=[N+]=NCC(=O)[N]Cc1ccccc1 | [N-]=[N+]=NCC(=O)[N-]Cc1ccccc1 | 77.4 |